Geometry (computed, gas phase, Å, at the energy minimum)

**CNC(=O)[C@@H](O)[Si](C)(C)c1c(S(C)(=O)=O)nnc(/C=N\O)c1Br, C11H17BrN4O5SSi**

Rotational constants (GHz): 0.263, 0.139, 0.105

40
C11H17BrN4O5SSi
C -0.9058 -0.5819 -1.6084
H 4.3395 -1.6150 -1.6217
H 4.3169 -1.3923 0.1532
H -4.7629 0.4474 -3.5088
H -2.0252 -2.8245 0.6700
H 4.5647 0.0234 -0.9208
C 1.6627 1.6328 2.6963
C 0.5650 0.8493 2.2594
S 2.3418 -0.7602 -0.9546
H -4.5631 -1.2655 -3.0901
C 0.5824 0.1942 1.0353
H 0.7330 2.4343 4.5047
O -0.5868 0.7464 -2.0405
H 3.7305 2.7184 2.9810
C -2.4801 0.4544 0.6611
H -3.1653 0.3921 -0.1856
O 3.7716 3.2523 3.8067
O -2.7785 -2.0413 -1.7200
C -4.1181 -0.4230 -3.6111
H -3.0209 0.1413 1.5505
H -1.1382 -2.2967 2.1183
C 4.0845 -0.9407 -0.8057
N 2.9092 0.9437 0.8842
C 1.8736 0.2514 0.4516
O 2.0799 -0.0272 -2.1661
Br -0.8939 0.6600 3.4412
H -0.1984 -1.3089 -2.0076
Si -1.0123 -0.6480 0.2923
N -2.8271 -0.1681 -3.0142
C -2.2632 -1.0073 -2.1304
H -0.2605 -2.9425 0.7188
C -1.1161 -2.3439 1.0289
H -4.0229 -0.6726 -4.6669
C 1.6399 2.4303 3.9220
N 2.5750 3.1618 4.4350
N 2.7838 1.6841 1.9719
O 1.7269 -2.0406 -0.7606
H -2.1965 1.4999 0.7799
H -2.2884 0.6480 -3.2508
H 0.3433 0.7347 -2.2984

**C#C[C@@](O)(CCN)OC, C6H11NO2**

Rotational constants (GHz): 2.447, 1.196, 1.020

20
C6H11NO2
H 1.6284 -0.2943 1.1203
O -0.3312 -1.2786 -0.2271
H 1.4043 1.5680 -2.6029
C -1.3526 -0.3110 2.9109
C 1.0826 0.4303 0.5178
C 1.7486 0.5574 -0.8438
H 1.6346 -0.3817 -1.3806
H -1.7297 -0.4193 3.8972
C -1.6017 -1.8853 -0.4064
O -1.1768 0.8873 -0.2571
H 1.1002 1.3854 1.0456
H -0.6199 1.2370 -0.9788
H -2.0552 -2.1313 0.5552
H -1.4233 -2.7976 -0.9671
N 1.1001 1.6112 -1.6406
H 1.3586 2.5250 -1.2905
C -0.9401 -0.1779 1.7871
C -0.3754 -0.0290 0.4279
H 2.8181 0.7353 -0.7029
H -2.2696 -1.2309 -0.9640